Relaxed molecules: calculated positions (pm); atoms in no particular order

| atom | x (pm) | y (pm) | z (pm) |
| --- | --- | --- | --- |
| H1 | -459.4 | 63.4 | -71.0 |
| C2 | 323.3 | -20.4 | 89.6 |
| C3 | 291.0 | -25.6 | -46.0 |
| C4 | -104.4 | -89.7 | -167.2 |
| N5 | 571.4 | -4.9 | 163.0 |
| N6 | -166.5 | -117.4 | 66.7 |
| H7 | 133.7 | -38.9 | -190.1 |
| H8 | -272.5 | 101.0 | -197.7 |
| C9 | -277.2 | 130.4 | -92.6 |
| H10 | -69.8 | 171.4 | -76.7 |
| H11 | -300.8 | 236.9 | -87.7 |
| C12 | 56.6 | -36.7 | 10.7 |
| C13 | 460.6 | -11.9 | 130.2 |
| C14 | -90.8 | -37.6 | -28.8 |
| O15 | -376.3 | 54.4 | -24.2 |
| C16 | 89.5 | -31.6 | 146.2 |
| H17 | -147.1 | 137.4 | 78.5 |
| H18 | -142.0 | -215.1 | 58.6 |
| C19 | 222.2 | -23.4 | 185.7 |
| C20 | -142.8 | 107.8 | -26.4 |
| H21 | -265.5 | -106.5 | 48.7 |
| C22 | 158.0 | -33.7 | -84.8 |
| N23 | -118.9 | -130.1 | -274.7 |
| H24 | 247.8 | -19.6 | 290.6 |
| H25 | 10.5 | -35.5 | 219.5 |
| H26 | 369.7 | -24.0 | -119.9 |

Bonds of each atom but hydrogen, with their lengths:
C2: C3 139.5, C13 143.4, C19 139.5
C3: C2 139.5, C22 138.8, H26 108.0
C4: C14 148.5, N23 115.8
N5: C13 115.8
N6: C14 145.7, H18 101.1, H21 101.2
C9: H8 109.2, H11 109.2, O15 142.4, C20 151.5
C12: C14 152.6, C16 139.5, C22 139.3
C13: C2 143.4, N5 115.8
C14: C4 148.5, N6 145.7, C12 152.6, C20 154.4
O15: H1 95.8, C9 142.4
C16: C12 139.5, C19 138.7, H25 107.8
C19: C2 139.5, C16 138.7, H24 108.0
C20: C9 151.5, H10 109.1, C14 154.4, H17 109.1
C22: C3 138.8, H7 108.2, C12 139.3
N23: C4 115.8

Triple bonds: C4#N23, N5#C13
Aromatic bonds: C2:C3, C2:C19, C3:C22, C12:C16, C12:C22, C16:C19

SMILES: N#Cc1ccc([C@](N)(C#N)CCO)cc1

Atoms in the order of the SMILES: N5, C13, C2, C3, C22, C12, C14, N6, C4, N23, C20, C9, O15, C16, C19

| atom | x (pm) | y (pm) | z (pm) |
| --- | --- | --- | --- |
| C1 | -18.6 | 21.3 | 144.6 |
| H2 | -268.2 | -59.9 | -140.4 |
| C3 | -94.8 | 105.3 | 219.5 |
| H4 | 125.5 | 21.2 | -339.8 |
| O5 | 97.6 | 83.4 | 109.2 |
| C6 | 99.4 | -114.2 | -176.7 |
| O7 | 125.8 | -227.1 | -142.9 |
| C8 | 185.6 | -27.6 | -263.6 |
| H9 | 180.1 | 269.8 | 144.2 |
| N10 | -228.2 | -58.9 | -47.6 |
| O11 | -11.7 | -49.1 | -138.7 |
| H12 | 263.6 | -87.9 | -308.7 |
| H13 | -107.0 | -222.6 | -80.9 |
| C14 | -21.0 | 227.7 | 231.4 |
| H15 | 56.0 | -169.5 | 91.4 |
| H16 | -222.4 | 37.1 | -16.1 |
| C17 | -100.0 | -119.9 | -46.2 |
| H18 | -191.0 | 82.1 | 261.7 |
| C19 | -39.0 | -116.6 | 93.6 |
| H20 | 230.2 | 49.9 | -201.5 |
| H21 | -49.6 | 316.8 | 284.3 |
| C22 | 94.1 | 208.3 | 162.9 |
| H23 | -106.6 | -169.8 | 160.1 |

Bonds of each atom but hydrogen, with their lengths:
C1: C3 135.9, O5 136.4, C19 148.4
C3: C1 135.9, C14 143.4, H18 107.6
O5: C1 136.4, C22 136.0
C6: O7 120.8, C8 149.9, O11 134.3
O7: C6 120.8
C8: H4 108.6, C6 149.9, H12 108.4, H20 108.9
N10: H2 101.1, H16 101.2, C17 142.0
O11: C6 134.3, C17 146.2
C14: C3 143.4, H21 107.5, C22 135.3
C17: N10 142.0, O11 146.2, H13 108.6, C19 152.6
C19: C1 148.4, H15 108.8, C17 152.6, H23 108.7
C22: O5 136.0, H9 107.4, C14 135.3

Double bond: C6=O7
Aromatic bonds: C1:C3, C1:O5, C3:C14, O5:C22, C14:C22

SMILES: CC(=O)O[C@H](N)Cc1ccco1

Atoms in the order of the SMILES: C8, C6, O7, O11, C17, N10, C19, C1, C3, C14, C22, O5

| atom | x (pm) | y (pm) | z (pm) |
| --- | --- | --- | --- |
| H1 | -150.9 | 168.9 | 71.5 |
| H2 | -219.5 | -138.7 | 351.3 |
| H3 | -90.3 | 86.2 | -72.8 |
| F4 | 0.4 | -96.0 | -370.0 |
| F5 | 169.8 | -136.2 | -242.8 |
| C6 | 115.6 | -47.9 | -327.2 |
| C7 | -60.1 | -21.5 | 112.7 |
| H8 | -102.6 | 77.0 | 302.8 |
| F9 | 199.0 | -39.0 | -431.4 |
| C10 | -70.6 | 105.7 | 32.6 |
| H11 | -277.1 | -43.9 | 127.8 |
| H12 | 21.2 | -83.1 | 74.0 |
| H13 | 190.5 | 240.9 | -223.0 |
| H14 | -84.8 | -228.4 | 279.1 |
| H15 | -202.5 | -190.6 | 61.5 |
| C16 | -143.1 | -136.6 | 274.1 |
| C17 | -188.0 | -106.9 | 129.3 |
| S18 | 224.2 | 99.0 | -34.4 |
| H19 | 46.9 | -17.9 | 312.5 |
| C20 | 206.3 | 134.4 | -210.0 |
| O21 | 92.6 | 71.3 | -270.4 |
| H22 | 298.3 | 103.0 | -259.3 |
| S23 | 76.1 | 212.8 | 45.8 |
| C24 | -51.5 | -12.3 | 266.6 |

Bonds of each atom but hydrogen, with their lengths:
F4: C6 132.0
F5: C6 133.6
C6: F4 132.0, F5 133.6, F9 133.8, O21 134.0
C7: C10 150.7, H12 109.1, C17 154.7, C24 154.4
F9: C6 133.8
C10: H1 109.3, H3 109.0, C7 150.7, S23 182.1
C16: H2 108.6, H14 108.9, C17 154.5, C24 154.6
C17: C7 154.7, H11 109.1, H15 108.7, C16 154.5
S18: C20 180.0, S23 203.3
C20: H13 108.4, S18 180.0, O21 143.4, H22 109.0
O21: C6 134.0, C20 143.4
S23: C10 182.1, S18 203.3
C24: C7 154.4, H8 109.1, C16 154.6, H19 108.7

SMILES: FC(F)(F)OCSSCC1CCC1

Atoms in the order of the SMILES: F5, C6, F4, F9, O21, C20, S18, S23, C10, C7, C24, C16, C17

| atom | x (pm) | y (pm) | z (pm) |
| --- | --- | --- | --- |
| O1 | 205.9 | 112.2 | 155.4 |
| C2 | 146.0 | -52.4 | -10.3 |
| C3 | 118.2 | 87.0 | 46.5 |
| H4 | -173.1 | -34.4 | 345.9 |
| O5 | -121.0 | 107.8 | -5.0 |
| H6 | -251.9 | 44.9 | 207.5 |
| H7 | -38.9 | -207.5 | -332.7 |
| H8 | -195.5 | -144.0 | -277.3 |
| C9 | -163.8 | 44.2 | 271.6 |
| H10 | 121.3 | 6.4 | -216.9 |
| C11 | 99.2 | -79.1 | -151.7 |
| H12 | 169.2 | 64.1 | 230.2 |
| H13 | -29.4 | 212.1 | 137.8 |
| H14 | 151.1 | -166.4 | -192.3 |
| H15 | 141.0 | 162.4 | -29.0 |
| C16 | -89.1 | -123.2 | -284.7 |
| H17 | -108.6 | 26.0 | -56.3 |
| C18 | -24.5 | 111.6 | 94.6 |
| H19 | 105.7 | -128.5 | 56.5 |
| O20 | -47.0 | 16.7 | 196.4 |
| O21 | -40.6 | -104.7 | -153.3 |
| H22 | 254.6 | -62.6 | -9.6 |
| H23 | -155.3 | 141.0 | 321.7 |
| H24 | -73.6 | -33.5 | -345.1 |

Bonds of each atom but hydrogen, with their lengths:
O1: C3 142.1, H12 96.2
C2: C3 153.1, C11 151.3, H19 109.0, H22 109.1
C3: O1 142.1, C2 153.1, H15 109.1, C18 152.6
O5: H17 97.3, C18 138.7
C9: H4 108.6, H6 109.0, O20 141.6, H23 109.3
C11: C2 151.3, H10 109.8, H14 109.4, O21 142.1
C16: H7 109.2, H8 108.7, O21 141.3, H24 109.2
C18: C3 152.6, O5 138.7, H13 109.5, O20 141.0
O20: C9 141.6, C18 141.0
O21: C11 142.1, C16 141.3

SMILES: COCC[C@H](O)[C@@H](O)OC

Atoms in the order of the SMILES: C16, O21, C11, C2, C3, O1, C18, O5, O20, C9

| atom | x (pm) | y (pm) | z (pm) |
| --- | --- | --- | --- |
| C1 | 44.0 | 94.7 | -113.6 |
| H2 | -199.9 | -50.0 | 268.0 |
| C3 | -90.5 | 51.0 | 121.7 |
| C4 | -182.6 | 103.2 | -223.1 |
| H5 | 133.8 | 143.7 | -151.7 |
| C6 | 52.7 | -53.6 | -144.8 |
| O7 | 183.9 | -238.4 | -78.7 |
| C8 | -102.2 | -14.3 | 237.8 |
| C9 | 9.2 | -41.1 | 332.6 |
| H10 | -266.5 | 160.9 | -258.9 |
| H11 | -76.9 | 271.3 | -157.3 |
| H12 | -188.1 | -4.1 | -234.6 |
| C13 | 189.2 | -108.5 | -112.9 |
| H14 | -177.3 | 67.2 | 58.9 |
| O15 | 292.2 | -46.7 | -120.0 |
| H16 | 36.6 | -69.9 | -251.8 |
| F17 | -4.0 | -169.9 | 383.3 |
| H18 | 106.0 | -33.3 | 283.2 |
| S19 | 58.2 | 125.0 | 66.5 |
| H20 | -22.8 | -110.9 | -91.2 |
| H21 | 275.1 | -266.5 | -63.6 |
| C22 | -77.2 | 163.5 | -167.9 |
| H23 | 6.9 | 27.1 | 417.8 |

Bonds of each atom but hydrogen, with their lengths:
C1: H5 109.2, C6 151.8, S19 183.2, C22 149.6
C3: C8 133.7, H14 108.4, S19 175.0
C4: H10 107.9, H12 108.1, C22 133.4
C6: C1 151.8, C13 150.5, H16 109.4, H20 108.9
O7: C13 134.4, H21 96.6
C8: H2 108.3, C3 133.7, C9 148.7
C9: C8 148.7, F17 139.0, H18 109.0, H23 109.2
C13: C6 150.5, O7 134.4, O15 120.3
O15: C13 120.3
F17: C9 139.0
S19: C1 183.2, C3 175.0
C22: C1 149.6, C4 133.4, H11 108.3

Double bonds: C3=C8, C4=C22, C13=O15

SMILES: C=C[C@H](CC(=O)O)S/C=C\CF

Atoms in the order of the SMILES: C4, C22, C1, C6, C13, O15, O7, S19, C3, C8, C9, F17

| atom | x (pm) | y (pm) | z (pm) |
| --- | --- | --- | --- |
| C1 | 157.3 | -81.6 | 224.3 |
| O2 | -373.4 | 190.1 | -368.4 |
| H3 | -85.7 | -167.9 | 121.3 |
| N4 | -337.3 | 160.9 | -256.5 |
| H5 | 292.4 | -3.7 | -4.4 |
| C6 | -144.3 | 116.3 | -98.5 |
| H7 | -218.3 | 125.1 | -20.9 |
| H8 | 45.0 | -278.5 | 77.1 |
| O9 | -408.1 | 149.7 | -157.5 |
| C10 | -184.2 | 133.8 | -237.9 |
| O11 | -64.7 | 92.7 | 156.5 |
| H12 | -33.3 | -180.4 | -46.7 |
| H13 | 274.4 | -178.7 | 5.0 |
| H14 | 53.6 | 82.4 | -155.7 |
| O15 | -118.9 | 130.0 | -337.0 |
| H16 | 188.4 | -89.1 | -119.2 |
| H17 | -27.5 | 91.8 | 244.8 |
| H18 | 76.6 | -81.6 | 297.8 |
| C19 | 221.3 | -85.8 | -15.4 |
| C20 | -15.7 | 89.6 | -72.9 |
| C21 | 1.1 | -180.9 | 56.7 |
| C22 | 104.0 | -71.1 | 81.4 |
| H23 | 119.9 | 142.8 | 78.0 |
| C24 | 39.6 | 68.9 | 64.1 |
| H25 | 211.8 | -175.1 | 237.0 |
| H26 | 225.8 | 0.2 | 247.2 |

Bonds of each atom but hydrogen, with their lengths:
C1: H18 109.2, C22 152.9, H25 109.0, H26 109.1
O2: N4 121.2
N4: O2 121.2, O9 122.2, C10 156.6
C6: H7 107.6, C10 146.1, C20 133.8
O9: N4 122.2
C10: N4 156.6, C6 146.1, O15 118.7
O11: H17 95.8, C24 141.4
O15: C10 118.7
C19: H5 109.2, H13 108.9, H16 108.9, C22 152.8
C20: C6 133.8, H14 108.2, C24 149.2
C21: H3 109.0, H8 108.9, H12 109.0, C22 152.5
C22: C1 152.9, C19 152.8, C21 152.5, C24 155.1
C24: O11 141.4, C20 149.2, C22 155.1, H23 110.0

Double bonds: O2=N4, C6=C20, C10=O15

SMILES: CC(C)(C)[C@H](O)/C=C/C(=O)[N+](=O)[O-]

Atoms in the order of the SMILES: C21, C22, C1, C19, C24, O11, C20, C6, C10, O15, N4, O2, O9

| atom | x (pm) | y (pm) | z (pm) |
| --- | --- | --- | --- |
| S1 | -32.9 | 120.5 | -135.7 |
| C2 | 18.1 | 268.6 | -46.9 |
| C3 | -3.0 | 2.7 | -9.9 |
| H4 | -98.4 | -288.0 | 93.8 |
| C5 | -4.5 | -236.5 | 73.5 |
| H6 | 66.2 | -309.6 | 34.5 |
| H7 | 5.2 | 351.8 | -115.5 |
| C8 | -25.6 | -127.6 | -24.7 |
| F9 | -74.1 | -171.6 | -142.9 |
| H10 | 122.8 | 262.5 | -18.1 |
| H11 | 35.9 | 38.5 | 84.3 |
| H12 | -44.2 | 284.8 | 40.7 |
| H13 | 34.4 | -196.2 | 166.7 |

Bonds of each atom but hydrogen, with their lengths:
S1: C2 180.1, C3 174.9
C2: S1 180.1, H7 108.6, H10 108.8, H12 108.7
C3: S1 174.9, C8 133.1, H11 108.0
C5: H4 109.0, H6 108.9, C8 148.1, H13 108.7
C8: C3 133.1, C5 148.1, F9 135.1
F9: C8 135.1

Double bond: C3=C8

SMILES: CS/C=C(/C)F

Atoms in the order of the SMILES: C2, S1, C3, C8, C5, F9

| atom | x (pm) | y (pm) | z (pm) |
| --- | --- | --- | --- |
| C1 | -157.9 | -1.9 | 151.4 |
| C2 | -274.1 | -132.6 | 13.6 |
| H3 | 4.2 | 248.0 | -213.7 |
| H4 | 103.1 | 52.0 | 91.4 |
| C5 | -6.2 | 196.2 | -118.5 |
| N6 | 287.1 | -108.3 | -15.3 |
| C7 | 63.1 | -11.7 | 12.0 |
| H8 | 176.1 | 82.6 | -143.7 |
| H9 | -128.9 | 62.4 | 232.7 |
| H10 | 111.4 | -201.6 | -75.7 |
| C11 | 40.8 | 285.2 | -12.3 |
| C12 | 71.4 | 64.4 | -120.5 |
| H13 | 30.1 | 2.1 | -200.0 |
| H14 | 339.7 | -192.5 | -33.9 |
| C15 | 146.3 | -140.1 | 7.3 |
| O16 | -148.1 | -121.1 | -36.8 |
| H17 | -374.5 | -53.5 | 189.1 |
| C18 | -286.1 | -62.0 | 128.5 |
| H19 | 128.1 | -196.4 | 99.4 |
| H20 | 327.3 | -66.6 | 67.6 |
| C21 | -78.1 | -41.0 | 48.9 |
| H22 | -112.4 | 178.0 | -102.0 |
| H23 | -341.9 | -193.7 | -42.9 |
| N24 | 79.7 | 352.1 | 73.7 |

Bonds of each atom but hydrogen, with their lengths:
C1: H9 107.6, C18 143.4, C21 135.7
C2: O16 136.2, C18 135.4, H23 107.3
C5: H3 108.9, C11 146.3, C12 153.0, H22 109.0
N6: H14 101.0, C15 146.1, H20 101.1
C7: H4 109.4, C12 153.0, C15 153.1, C21 148.9
C11: C5 146.3, N24 115.7
C12: C5 153.0, C7 153.0, H8 108.8, H13 109.1
C15: N6 146.1, C7 153.1, H10 109.0, H19 109.5
O16: C2 136.2, C21 136.6
C18: C1 143.4, C2 135.4, H17 107.5
C21: C1 135.7, C7 148.9, O16 136.6
N24: C11 115.7

Triple bond: C11#N24
Aromatic bonds: C1:C18, C1:C21, C2:O16, C2:C18, O16:C21

SMILES: N#CCC[C@H](CN)c1ccco1

Atoms in the order of the SMILES: N24, C11, C5, C12, C7, C15, N6, C21, C1, C18, C2, O16